**Conformers, calculated (gas phase, atoms numbered as in the SMILES, hydrogens last, from a machine-learned potential, ±0.4 kJ/mol)**

OCCc1cccc(/C=C\C(F)(F)F)c1:

| conformer | shape | energy above the lowest (kJ/mol) |
| --- | --- | --- |
| 1 | H16-O1-C2-C3 -63°; O1-C2-C3-C4 62°; C2-C3-C4-C5 -101°; C7-C8-C9-C10 143°; C9-C10-C11-F12 -35° | 0.00 |
| 2 | H16-O1-C2-C3 -61°; O1-C2-C3-C4 63°; C2-C3-C4-C5 -94°; C7-C8-C9-C10 -144°; C9-C10-C11-F12 -86° | 0.77 |
| 3 | H16-O1-C2-C3 61°; O1-C2-C3-C4 -62°; C2-C3-C4-C5 -82°; C7-C8-C9-C10 -36°; C9-C10-C11-F12 -36° | 1.44 |
| 4 | H16-O1-C2-C3 59°; O1-C2-C3-C4 -62°; C2-C3-C4-C5 -79°; C7-C8-C9-C10 -145°; C9-C10-C11-F12 156° | 1.71 |
| 5 | H16-O1-C2-C3 -59°; O1-C2-C3-C4 62°; C2-C3-C4-C5 -95°; C7-C8-C9-C10 -35°; C9-C10-C11-F12 -37° | 1.77 |

N#Cc1ccc(/C=C(/B(O)O)C2CC2)cc1:

| conformer | shape | energy above the lowest (kJ/mol) |
| --- | --- | --- |
| 1 | C5-C6-C7-C8 -150°; C7-C8-B9-O10 0°; C8-B9-O10-H20 180°; C8-B9-O11-H21 3°; C7-C8-C12-C13 121° | 0.00 |
| 2 | C5-C6-C7-C8 41°; C7-C8-B9-O10 -37°; C8-B9-O10-H20 -6°; C8-B9-O11-H21 -180°; C7-C8-C12-C13 -130° | 6.04 |

N#Cc1ccc(/C=C(\B(O)O)C2CC2)cc1:

| conformer | shape | energy above the lowest (kJ/mol) |
| --- | --- | --- |
| 1 | C5-C6-C7-C8 -34°; C7-C8-B9-O10 -60°; C8-B9-O10-H20 4°; C8-B9-O11-H21 177°; C7-C8-C12-C13 -138° | 0.00 |
| 2 | C5-C6-C7-C8 156°; C7-C8-B9-O10 -77°; C8-B9-O10-H20 4°; C8-B9-O11-H21 -3°; C7-C8-C12-C13 -150° | 9.11 |
| 3 | C5-C6-C7-C8 -143°; C7-C8-B9-O10 -119°; C8-B9-O10-H20 -176°; C8-B9-O11-H21 -178°; C7-C8-C12-C13 -150° | 17.94 |
| 4 | C5-C6-C7-C8 40°; C7-C8-B9-O10 -131°; C8-B9-O10-H20 -176°; C8-B9-O11-H21 179°; C7-C8-C12-C13 -24° | 21.40 |
| 5 | C5-C6-C7-C8 -141°; C7-C8-B9-O10 -140°; C8-B9-O10-H20 -176°; C8-B9-O11-H21 -180°; C7-C8-C12-C13 36° | 23.76 |